## Electron affinities of radicals (computed, isolated molecules, 298.15 K, ±2 kJ/mol)

radical: anion, electron affinity (kJ/mol)
[NH]c1cccc(C=CCF)c1: [NH-]c1cccc(C=CCF)c1, 182.6